Distorted molecules, calculated positions (Å), relaxed positions (Å), forces (kcal/mol/Å, ±0.2) and work on the way back, half of force times distance (kcal/mol). Atoms in the order of the SMILES, hydrogens last

CS[C@@H]1C[C@@H]1CC(C)=O

{"atoms": ["C", "S", "C", "C", "C", "C", "C", "C", "O", "H", "H", "H", "H", "H", "H", "H", "H", "H", "H", "H", "H"],
 "positions": [[1.393, -2.25, -0.18], [0.361, -1.517, -1.466], [-1.132, -1.289, -0.538], [-2.213, -0.423, -1.123], [-1.485, 0.023, 0.115], [-0.559, 1.198, 0.016], [0.576, 1.4, 0.728], [1.675, 2.182, 0.789], [0.645, 0.343, 1.895], [0.997, -3.22, 0.113], [2.383, -2.389, -0.61], [1.456, -1.597, 0.686], [-1.463, -2.181, -0.023], [-3.232, -0.77, -1.046], [-1.979, 0.101, -2.04], [-2.011, -0.07, 1.054], [-1.105, 2.131, 0.193], [-0.14, 1.28, -0.988], [2.206, 1.95, -0.135], [2.37, 2.167, 1.623], [1.244, 3.176, 0.672]],
 "relaxed_positions": [[1.393, -2.25, -0.18], [0.361, -1.517, -1.466], [-1.132, -1.289, -0.538], [-2.213, -0.423, -1.123], [-1.485, 0.023, 0.115], [-0.559, 1.198, 0.016], [0.592, 1.156, 0.998], [1.675, 2.182, 0.789], [0.645, 0.343, 1.895], [0.997, -3.22, 0.113], [2.383, -2.389, -0.61], [1.456, -1.597, 0.686], [-1.463, -2.181, -0.023], [-3.232, -0.77, -1.046], [-1.979, 0.101, -2.04], [-2.011, -0.07, 1.054], [-1.105, 2.131, 0.193], [-0.14, 1.28, -0.988], [2.206, 1.95, -0.135], [2.37, 2.167, 1.623], [1.244, 3.176, 0.672]],
 "forces": [[1.3, -0.7, 0.4], [0.1, 0.8, 0.3], [-0.4, 0.9, 0.0], [2.2, 2.6, -1.2], [8.8, -6.6, 12.0], [-61.0, 30.0, -81.8], [10.0, -248.5, 268.8], [61.0, 85.5, -40.1], [-6.4, 108.5, -119.9], [-0.2, -0.2, -0.6], [-0.4, -0.1, -0.2], [-1.0, 2.3, 0.6], [0.4, 0.2, 0.6], [-0.1, 1.1, 0.8], [0.2, -0.2, -0.8], [1.7, 0.8, 0.5], [-12.6, 4.3, -11.3], [-17.0, 2.1, -20.5], [11.8, 11.0, -5.6], [-14.0, -13.0, 3.0], [15.9, 19.3, -4.9]],
 "work": [[0.0], [0.0], [0.0], [0.0], [0.0], [0.0], [66.7], [0.0], [0.0], [0.0], [0.0], [0.0], [0.0], [0.0], [0.0], [0.0], [0.0], [0.0], [0.0], [0.0], [0.0]]}

Sum of the work: 66.7 kcal/mol. Energy above the relaxed shape: 84.5 kcal/mol

Cc1ccc(CC(=O)[C@@H](C)O)cc1

{"atoms": ["C", "C", "C", "C", "C", "C", "C", "O", "C", "C", "O", "C", "C", "H", "H", "H", "H", "H", "H", "H", "H", "H", "H", "H", "H", "H", "H"],
 "positions": [[1.159, -3.667, -1.546], [0.94, -2.411, -0.804], [1.778, -1.281, -1.027], [1.585, -0.157, -0.242], [0.67, -0.043, 0.676], [0.406, 1.142, 1.506], [0.073, 2.325, 0.679], [0.6, 3.474, 0.568], [-1.311, 2.195, -0.095], [-2.399, 1.878, 0.702], [-1.476, 3.461, -0.827], [-0.171, -1.145, 0.954], [0.024, -2.352, 0.111], [2.055, -4.191, -1.295], [1.348, -3.37, -2.684], [0.294, -4.271, -1.645], [2.554, -1.332, -1.883], [2.202, 0.752, -0.452], [-0.358, 1.021, 2.34], [1.364, 1.475, 2.061], [-1.039, 1.365, -0.84], [-3.321, 1.97, 0.128], [-2.561, 2.66, 1.555], [-2.402, 0.91, 1.174], [-0.665, 4.097, -0.635], [-0.981, -1.192, 1.654], [-0.635, -3.186, 0.332]],
 "relaxed_positions": [[1.15, -3.643, -1.677], [0.957, -2.399, -0.859], [1.758, -1.275, -1.07], [1.606, -0.132, -0.297], [0.642, -0.077, 0.711], [0.478, 1.184, 1.523], [0.043, 2.354, 0.668], [0.687, 3.382, 0.616], [-1.231, 2.23, -0.153], [-2.434, 1.914, 0.724], [-1.452, 3.419, -0.864], [-0.161, -1.193, 0.923], [-0.003, -2.339, 0.148], [2.004, -4.217, -1.314], [1.339, -3.4, -2.721], [0.273, -4.285, -1.629], [2.509, -1.295, -1.849], [2.238, 0.729, -0.48], [-0.271, 1.026, 2.301], [1.412, 1.469, 2.003], [-1.077, 1.403, -0.856], [-3.33, 1.949, 0.108], [-2.534, 2.656, 1.515], [-2.357, 0.922, 1.164], [-0.698, 3.989, -0.663], [-0.913, -1.173, 1.7], [-0.637, -3.197, 0.331]],
 "forces": [[17.2, 32.4, -96.5], [85.9, 7.7, -62.7], [11.8, -18.3, -26.5], [104.3, 31.4, -97.2], [-122.8, -47.7, 103.9], [61.7, 52.9, 60.1], [-49.7, 96.0, -29.7], [-2.3, -90.6, 24.5], [143.5, 40.0, -91.0], [-104.7, 28.4, 87.9], [28.0, 3.2, 19.9], [30.1, -50.2, -68.3], [-92.3, 55.8, 124.1], [8.0, -12.2, 13.1], [-5.0, -12.1, 48.1], [-15.3, -18.6, 12.3], [-30.7, 6.1, 39.4], [-7.9, -20.3, 2.8], [16.7, -1.4, -32.3], [-27.7, -16.5, -14.9], [-17.7, 23.2, 13.4], [-0.7, -4.7, -2.3], [11.1, -28.6, -30.4], [6.0, -9.0, -1.3], [-49.5, -56.6, -2.0], [-1.4, 9.8, 9.2], [3.3, -0.2, -3.5]],
 "work": [[6.6], [2.5], [0.4], [4.2], [4.3], [3.8], [2.3], [4.7], [9.1], [3.3], [-0.1], [2.4], [3.9], [-0.2], [-0.7], [0.4], [1.5], [0.1], [1.4], [-0.2], [0.7], [0.1], [0.8], [0.1], [3.9], [0.3], [0.0]]}

Sum of the work: 55.5 kcal/mol. Energy above the relaxed shape: 55.3 kcal/mol

O=C(/C=C/[C@@H](O)B(O)O)[N+](=O)[O-]

{"atoms": ["O", "C", "C", "C", "C", "O", "B", "O", "O", "N", "O", "O", "H", "H", "H", "H", "H", "H"],
 "positions": [[-2.485, 0.954, -1.554], [-2.235, -0.063, -0.998], [-0.971, -0.541, -0.442], [0.115, 0.232, -0.565], [1.451, -0.105, 0.003], [2.51, 0.312, -0.863], [1.7, 0.634, 1.399], [2.637, 1.405, 1.807], [0.8, 0.442, 2.391], [-3.417, -1.076, -0.829], [-4.478, -0.747, -1.309], [-3.177, -2.115, -0.228], [-0.957, -1.499, 0.052], [0.034, 1.185, -1.079], [1.504, -1.184, 0.187], [2.459, -0.179, -1.686], [3.316, 1.433, 0.756], [1.039, 0.905, 3.198]],
 "relaxed_positions": [[-2.485, 0.954, -1.554], [-2.235, -0.063, -0.998], [-0.971, -0.541, -0.442], [0.115, 0.232, -0.565], [1.451, -0.105, 0.003], [2.51, 0.312, -0.863], [1.7, 0.634, 1.399], [2.793, 1.412, 1.565], [0.8, 0.442, 2.391], [-3.417, -1.076, -0.829], [-4.478, -0.747, -1.309], [-3.177, -2.115, -0.228], [-0.957, -1.499, 0.052], [0.034, 1.185, -1.079], [1.504, -1.184, 0.187], [2.459, -0.179, -1.686], [3.316, 1.433, 0.756], [1.039, 0.905, 3.198]],
 "forces": [[0.1, 0.4, -0.2], [-0.4, -0.6, 0.0], [1.0, -0.3, -0.2], [-0.4, 1.1, 0.8], [5.5, 3.4, 1.6], [1.6, 1.6, 1.3], [-73.8, -41.3, 16.9], [161.4, 54.4, -128.5], [-38.9, -23.5, 4.8], [0.6, -1.0, 0.9], [-0.4, 0.4, -0.3], [0.0, 0.8, -0.6], [-0.1, 0.3, 0.2], [-0.2, 0.0, 0.0], [0.4, 0.8, 0.7], [1.3, 0.5, -0.4], [-58.3, 4.1, 106.7], [0.5, -1.1, -3.9]],
 "work": [[0.0], [0.0], [0.0], [0.0], [0.0], [0.0], [0.0], [28.3], [0.0], [0.0], [0.0], [0.0], [0.0], [0.0], [0.0], [0.0], [0.0], [0.0]]}

Sum of the work: 28.3 kcal/mol. Energy above the relaxed shape: 36.3 kcal/mol

Nc1ccc(CO[SiH2]c2ccc(F)cc2)cc1

{"atoms": ["N", "C", "C", "C", "C", "C", "O", "Si", "C", "C", "C", "C", "F", "C", "C", "C", "C", "H", "H", "H", "H", "H", "H", "H", "H", "H", "H", "H", "H", "H", "H"],
 "positions": [[-2.281, 1.016, -2.446], [-1.726, 0.055, -1.603], [-2.013, 0.074, -0.232], [-1.489, -0.894, 0.605], [-0.659, -1.904, 0.112], [-0.01, -2.874, 1.055], [0.913, -2.24, 1.943], [2.105, -1.228, 1.45], [1.505, 0.466, 0.965], [1.551, 0.889, -0.367], [1.055, 2.129, -0.754], [0.505, 2.944, 0.217], [0.005, 4.138, -0.15], [0.446, 2.579, 1.55], [0.952, 1.337, 1.913], [-0.523, -1.774, -1.172], [-0.925, -0.968, -2.107], [-1.782, 1.154, -3.308], [-2.489, 1.892, -1.997], [-2.643, 0.857, 0.169], [-1.699, -0.852, 1.666], [-0.751, -3.357, 1.691], [0.509, -3.65, 0.487], [2.815, -1.792, 0.278], [2.996, -1.128, 2.618], [1.967, 0.236, -1.122], [1.083, 2.461, -1.781], [0.013, 3.254, 2.273], [0.905, 1.042, 2.954], [0.245, -2.703, -1.658], [-0.706, -1.003, -3.166]],
 "relaxed_positions": [[-2.281, 1.016, -2.446], [-1.726, 0.055, -1.603], [-2.013, 0.074, -0.232], [-1.489, -0.894, 0.605], [-0.659, -1.904, 0.112], [-0.01, -2.874, 1.055], [0.913, -2.24, 1.943], [2.105, -1.228, 1.45], [1.505, 0.466, 0.965], [1.551, 0.889, -0.367], [1.055, 2.129, -0.754], [0.505, 2.944, 0.217], [0.005, 4.138, -0.15], [0.446, 2.579, 1.55], [0.952, 1.337, 1.913], [-0.395, -1.929, -1.253], [-0.925, -0.968, -2.107], [-1.782, 1.154, -3.308], [-2.489, 1.892, -1.997], [-2.643, 0.857, 0.169], [-1.699, -0.852, 1.666], [-0.751, -3.357, 1.691], [0.509, -3.65, 0.487], [2.815, -1.792, 0.278], [2.996, -1.128, 2.618], [1.967, 0.236, -1.122], [1.083, 2.461, -1.781], [0.013, 3.254, 2.273], [0.905, 1.042, 2.954], [0.245, -2.703, -1.658], [-0.706, -1.003, -3.166]],
 "forces": [[0.0, 0.7, 3.2], [-11.2, 18.5, -11.2], [-0.7, 0.8, 1.2], [-8.4, 6.3, 22.4], [-38.6, 27.0, 101.3], [3.7, -0.8, -6.8], [-2.4, -0.5, -1.3], [1.4, 0.5, -0.6], [-0.2, -0.2, -0.1], [-0.1, -0.1, 0.7], [-0.3, 0.1, -0.1], [0.0, 0.6, -0.5], [0.0, -0.4, 0.2], [-0.2, 0.0, 0.2], [0.3, -0.5, -0.2], [157.6, -193.1, -98.4], [-56.3, 89.2, -42.4], [0.1, 0.0, -0.3], [-0.7, 0.4, -0.5], [0.2, -0.3, -0.2], [-2.1, 2.4, 1.0], [-0.6, 1.3, -0.9], [0.3, 0.0, -1.3], [-0.4, 0.1, 0.3], [-0.2, -0.1, 0.0], [0.2, -0.3, -0.4], [0.0, 0.1, 0.0], [0.0, 0.1, 0.0], [0.0, 0.0, 0.3], [-45.7, 55.3, 29.5], [4.2, -7.3, 4.9]],
 "work": [[0.0], [0.0], [0.0], [0.0], [0.0], [0.0], [0.0], [0.0], [0.0], [0.0], [0.0], [0.0], [0.0], [0.0], [0.0], [29.0], [0.0], [0.0], [0.0], [0.0], [0.0], [0.0], [0.0], [0.0], [0.0], [0.0], [0.0], [0.0], [0.0], [0.0], [0.0]]}

Sum of the work: 29.0 kcal/mol. Energy above the relaxed shape: 32.1 kcal/mol